Bond lengths and angles, computed (gas phase, atoms numbered as in the SMILES, hydrogens last)

**C=CN[C@H](NO)Sc1cc(NC(=O)[C@@H](N)C#N)c(C)nn1**

bond,length (Å)
C1=C2,1.339
C2-N3,1.385
N3-C4,1.417
C4-N5,1.448
N5-O6,1.439
C4-S7,1.858
S7-C8,1.749
C8:C9,1.406
C9:C10,1.373
C10-N11,1.397
N11-C12,1.366
C12=O13,1.207
C12-C14,1.541
C14-N15,1.441
C14-C16,1.480
C16#N17,1.157
C10:C18,1.417
C18-C19,1.498
C18:N20,1.319
N20:N21,1.340
N21:C8,1.328
C1-H22,1.078
C1-H23,1.079
C2-H24,1.082
N3-H25,1.007
C4-H26,1.090
N5-H27,1.016
O6-H28,0.960
C9-H29,1.077
N11-H30,1.006
C14-H31,1.093
N15-H32,1.013
N15-H33,1.009
C19-H34,1.085
C19-H35,1.092
C19-H36,1.092

angle,value (degrees)
C1-C2-N3,127.3
C2-N3-C4,121.7
N3-C4-N5,114.2
N3-C4-S7,115.3
N5-C4-S7,107.3
C4-N5-O6,107.0
C4-S7-C8,102.1
S7-C8-C9,117.0
S7-C8-N21,119.6
C9-C8-N21,123.5
C8-C9-C10,116.5
C9-C10-N11,124.5
C9-C10-C18,118.1
N11-C10-C18,117.4

**C[C@H]([C@H]1CCO[C@@H](CN)C1)[C@@]12NCCC[C@@H]1N2**

bond,length (Å)
C1-C2,1.530
C2-C3,1.533
C3-C4,1.528
C4-C5,1.518
C5-O6,1.415
O6-C7,1.421
C7-C8,1.518
C8-N9,1.455
C7-C10,1.519
C2-C11,1.517
C11-N12,1.433
N12-C13,1.464
C13-C14,1.517
C14-C15,1.528
C15-C16,1.513
C16-N17,1.485
C10-C3,1.528
C16-C11,1.477
N17-C11,1.478
C1-H18,1.090
C1-H19,1.092
C1-H20,1.088
C2-H21,1.097
C3-H22,1.095
C4-H23,1.094
C4-H24,1.091
C5-H25,1.088
C5-H26,1.098
C7-H27,1.102
C8-H28,1.091
C8-H29,1.092
N9-H30,1.012
N9-H31,1.012
C10-H32,1.091
C10-H33,1.096
N12-H34,1.013
C13-H35,1.095
C13-H36,1.089
C14-H37,1.092
C14-H38,1.090
C15-H39,1.091
C15-H40,1.091
C16-H41,1.084
N17-H42,1.015

angle,value (degrees)
C1-C2-C3,112.0
C1-C2-C11,110.0
C3-C2-C11,112.2
C2-C3-C4,112.2
C2-C3-C10,112.1
C4-C3-C10,108.8
C3-C4-C5,110.7
C4-C5-O6,111.8
C5-O6-C7,111.5
O6-C7-C8,106.6
O6-C7-C10,111.0
C8-C7-C10,112.4
C7-C8-N9,115.4
C7-C10-C3,111.7

**C#CC/C=C/[C@H]1C[C@H]1CC**

bond,length (Å)
C1#C2,1.205
C2-C3,1.461
C3-C4,1.506
C4=C5,1.333
C5-C6,1.472
C6-C7,1.514
C7-C8,1.496
C8-C9,1.506
C9-C10,1.523
C8-C6,1.516
C1-H11,1.062
C3-H12,1.093
C3-H13,1.093
C4-H14,1.085
C5-H15,1.084
C6-H16,1.082
C7-H17,1.081
C7-H18,1.079
C8-H19,1.083
C9-H20,1.091
C9-H21,1.092
C10-H22,1.090
C10-H23,1.089
C10-H24,1.090

angle,value (degrees)
C1-C2-C3,179.5
C2-C3-C4,114.4
C3-C4-C5,125.2
C4-C5-C6,124.0
C5-C6-C7,119.6
C5-C6-C8,121.0
C7-C6-C8,59.2
C6-C7-C8,60.5
C7-C8-C9,121.1
C7-C8-C6,60.4
C9-C8-C6,121.3
C8-C9-C10,112.1

**C#CC/C=C/[C@H]1C[C@@H]1CC**

bond,length (Å)
C1#C2,1.205
C2-C3,1.460
C3-C4,1.506
C4=C5,1.332
C5-C6,1.480
C6-C7,1.504
C7-C8,1.502
C8-C9,1.504
C9-C10,1.523
C8-C6,1.510
C1-H11,1.061
C3-H12,1.093
C3-H13,1.093
C4-H14,1.084
C5-H15,1.085
C6-H16,1.084
C7-H17,1.079
C7-H18,1.080
C8-H19,1.084
C9-H20,1.093
C9-H21,1.093
C10-H22,1.089
C10-H23,1.090
C10-H24,1.090

angle,value (degrees)
C1-C2-C3,179.8
C2-C3-C4,114.7
C3-C4-C5,125.3
C4-C5-C6,125.3
C5-C6-C7,122.2
C5-C6-C8,120.1
C7-C6-C8,59.8
C6-C7-C8,60.3
C7-C8-C9,120.7
C7-C8-C6,59.9
C9-C8-C6,119.6
C8-C9-C10,112.1

**CC(C)(C)[C@H]1CCC[C@H](CO[C@H]2Cc3nc(Cl)ncc32)[C@@]1(N)S**

bond,length (Å)
C1-C2,1.533
C2-C3,1.535
C2-C4,1.530
C2-C5,1.570
C5-C6,1.537
C6-C7,1.521
C7-C8,1.520
C8-C9,1.524
C9-C10,1.528
C10-O11,1.422
O11-C12,1.396
C12-C13,1.567
C13-C14,1.511
C14:N15,1.321
N15:C16,1.340
C16-Cl17,1.725
C16:N18,1.326
N18:C19,1.346
C19:C20,1.377
C9-C21,1.553
C21-N22,1.455
C21-S23,1.859
C21-C5,1.554
C20-C12,1.532
C20:C14,1.386
C1-H24,1.091
C1-H25,1.088
C1-H26,1.089
C3-H27,1.091
C3-H28,1.089
C3-H29,1.091
C4-H30,1.091
C4-H31,1.090
C4-H32,1.091
C5-H33,1.097
C6-H34,1.089
C6-H35,1.093
C7-H36,1.091
C7-H37,1.093
C8-H38,1.092
C8-H39,1.088
C9-H40,1.094
C10-H41,1.095
C10-H42,1.091
C12-H43,1.095
C13-H44,1.088
C13-H45,1.088
C19-H46,1.082
N22-H47,1.014
N22-H48,1.008
S23-H49,1.338

angle,value (degrees)
C1-C2-C3,108.0
C1-C2-C4,107.2
C1-C2-C5,113.5
C3-C2-C4,106.3
C3-C2-C5,106.6
C4-C2-C5,114.8
C2-C5-C6,110.0
C2-C5-C21,121.0
C6-C5-C21,110.0
C5-C6-C7,113.9
C6-C7-C8,110.3
C7-C8-C9,110.9
C8-C9-C10,110.9
C8-C9-C21,112.8